**Electron affinities of radicals, computed (isolated molecules, 298.15 K, ±1.9 kJ/mol)**

{"radical": "CC(C)(C)C[C](O)C#N", "anion": "CC(C)(C)C[C-](O)C#N", "electron_affinity_kj_per_mol": 107.6}
{"radical": "C[C](O)C=O", "anion": "C[C-](O)C=O", "electron_affinity_kj_per_mol": 124.3}
{"radical": "CC([O])C1CCC1", "anion": "CC([O-])C1CCC1", "electron_affinity_kj_per_mol": 193.9}
{"radical": "CC([O])C1CC1", "anion": "CC([O-])C1CC1", "electron_affinity_kj_per_mol": 194.5}
{"radical": "CC([O])CC(C)(C)C", "anion": "CC([O-])CC(C)(C)C", "electron_affinity_kj_per_mol": 198.6}
{"radical": "CC([O])CC(F)F", "anion": "CC([O-])CC(F)F", "electron_affinity_kj_per_mol": 232.4}
{"radical": "CC(C)CC(O)C[O]", "anion": "CC(C)CC(O)C[O-]", "electron_affinity_kj_per_mol": 234.6}
{"radical": "CC([O])C(F)F", "anion": "CC([O-])C(F)F", "electron_affinity_kj_per_mol": 235.2}
{"radical": "[CH2]C(=O)OCC(O)O", "anion": "[CH2-]C(=O)OCC(O)O", "electron_affinity_kj_per_mol": 235.2}
{"radical": "CC([O])C=O", "anion": "CC([O-])C=O", "electron_affinity_kj_per_mol": 235.5}
{"radical": "CC(C)(C)CC([O])O", "anion": "CC(C)(C)CC([O-])O", "electron_affinity_kj_per_mol": 241.9}
{"radical": "CC(C)CC([O])CO", "anion": "CC(C)CC([O-])CO", "electron_affinity_kj_per_mol": 246.6}
{"radical": "CC(C)(C)C(O)CC[O]", "anion": "CC(C)(C)C(O)CC[O-]", "electron_affinity_kj_per_mol": 258.8}
{"radical": "CC(C)(C)C([O])CCO", "anion": "CC(C)(C)C([O-])CCO", "electron_affinity_kj_per_mol": 263.9}
{"radical": "CC(=O)OCC([O])O", "anion": "CC(=O)OCC([O-])O", "electron_affinity_kj_per_mol": 273.7}
{"radical": "CC(C)(C)CC([O])C#N", "anion": "CC(C)(C)CC([O-])C#N", "electron_affinity_kj_per_mol": 285.2}